Distorted molecules: computed positions (Å) and forces (meV/Å, ±9); atoms in the order of the SMILES, hydrogens last

**N#C/C=C/C=C/C=C/c1ccc(C(F)(F)F)cc1**

Energy above the relaxed shape: 420 meV

28
positions, forces
N 6.281 -4.959 2.429 1443 -2238 1097
C 5.691 -4.082 2.015 -1617 2506 -1339
C 5.000 -2.956 1.459 -1782 -354 409
C 3.623 -2.875 1.410 1832 -1499 250
C 2.929 -1.761 0.876 -396 -152 285
C 1.584 -1.721 0.818 -255 -381 -23
C 0.856 -0.615 0.284 -1062 -116 -35
C -0.498 -0.593 0.200 205 -963 970
C -1.327 0.492 -0.272 -1819 -1427 288
C -2.746 0.359 -0.182 1277 -1692 1196
C -3.580 1.335 -0.606 -1820 718 -510
C -3.066 2.466 -1.201 1494 1415 -524
C -3.983 3.566 -1.739 -549 -2101 1518
F -4.553 3.159 -2.874 45 394 -418
F -3.349 4.689 -1.912 213 936 -449
F -5.019 3.784 -0.874 619 91 -431
C -1.653 2.609 -1.321 -1292 1819 -781
C -0.835 1.613 -0.858 2216 1263 -568
H 5.580 -2.134 1.122 542 481 -203
H 3.073 -3.771 1.736 50 619 -76
H 3.509 -0.925 0.552 284 484 -251
H 1.012 -2.587 1.164 159 272 -74
H 1.409 0.229 -0.056 476 486 -226
H -1.036 -1.464 0.631 311 570 -445
H -3.161 -0.541 0.314 338 611 -443
H -4.674 1.261 -0.523 618 -167 84
H -1.224 3.555 -1.779 -611 -1429 634
H 0.263 1.754 -0.955 -918 -148 61

**C#CCC(=O)[C@H](O)[C@H]1CO1**

Energy above the relaxed shape: 166 meV

18
positions, forces
C 0.441 2.625 1.813 -6 -13 -5
C -0.370 1.817 1.437 14 13 -2
C -1.341 0.847 0.936 -15 13 19
C -1.123 0.581 -0.541 21 -5 19
O -1.958 0.847 -1.375 -17 4 -18
C 0.190 -0.059 -0.971 -4 15 2
O 0.291 -0.060 -2.366 18 -9 -3
C 0.254 -1.481 -0.460 5 -61 -51
C 1.515 -2.042 0.011 253 -2536 -48
O 0.500 -1.632 0.937 110 -52 -28
H 1.152 3.334 2.158 -10 -2 1
H -1.223 -0.090 1.483 -6 4 -3
H -2.357 1.217 1.063 17 -11 -5
H 1.010 0.509 -0.523 5 -2 -2
H -0.560 0.262 -2.694 -18 6 -7
H -0.496 -2.149 -0.871 -8 0 -1
H 2.399 -1.416 0.003 28 -92 10
H 1.692 -3.216 -0.045 -386 2728 119